Tautomers, computed (isolated molecules, 298.15 K, ±0.4 to 0.9 kcal/mol)

tautomer A: tautomer B; ΔH (A to B) (kcal/mol); ΔG (A to B) (kcal/mol); B at equilibrium (%)
- O=S(=O)(N=C(O)c1ccccc1C(F)(F)F)c1ccnnc1: O=C(NS(=O)(=O)c1ccnnc1)c1ccccc1C(F)(F)F; -4.1; -4.4; >99
- S=C1C=Cc2nc(C3CC3)[nH]c2C1: Sc1ccc2nc(C3CC3)[nH]c2c1; -22.0; -22.4; >99
- S=C1C=Cc2[nH]c(C3CC3)nc2C1: Sc1ccc2nc(C3CC3)[nH]c2c1; -21.9; -22.4; >99
- SC1=CC=C2N=C(C3CC3)N=C2C1: Sc1ccc2nc(C3CC3)[nH]c2c1; -28.6; -28.2; >99
- Sc1ccc2[nH]c(C3CC3)nc2c1: Sc1ccc2nc(C3CC3)[nH]c2c1; -0.1; 0.0; 51
- C#CC=C(O)CCO: C#CCC(=O)CCO; -4.1; -4.6; >99
- C#CCC(O)=CCO: C#CCC(=O)CCO; -10.0; -9.8; >99